# Geometry and vibrations, calculated (gas phase, Å, at the energy minimum)

## CC[C@H]1CC[C@@H](c2cccs2)C1, C11H16S

28
CC[C@H]1CC[C@@H](c2cccs2)C1
C -3.42 1.26 -1.80
C -1.98 1.56 -1.42
C -1.42 0.62 -0.37
C -1.37 -0.85 -0.80
C -0.27 -1.50 0.08
C 0.41 -0.34 0.84
C 1.87 -0.52 1.08
C 2.53 -0.68 2.27
C 3.93 -0.84 2.13
C 4.33 -0.81 0.82
S 3.00 -0.58 -0.23
C 0.02 0.90 0.04
H -3.51 0.26 -2.23
H -4.07 1.30 -0.92
H -3.80 1.98 -2.53
H -1.90 2.59 -1.05
H -1.34 1.51 -2.31
H -2.05 0.69 0.53
H -2.33 -1.36 -0.71
H -1.08 -0.90 -1.85
H 0.46 -2.03 -0.53
H -0.68 -2.23 0.78
H -0.05 -0.26 1.83
H 2.01 -0.67 3.22
H 4.61 -0.98 2.95
H 5.32 -0.91 0.42
H 0.64 0.97 -0.86
H 0.15 1.82 0.60

Harmonic vibrations (cm^-1): 20, 24, 75, 92, 138, 179, 210, 256, 282, 331, 409, 439, 495, 530, 579, 602, 637, 704, 715, 763, 779, 800, 838, 867, 874, 901, 912, 948, 960, 973, 1010, 1045, 1057, 1060, 1084, 1098, 1140, 1151, 1195, 1214, 1228, 1244, 1272, 1278, 1285, 1309, 1323, 1333, 1338, 1357, 1373, 1406, 1410, 1417, 1487, 1491, 1492, 1496, 1508, 1514, 1518, 1581, 2993, 3016, 3020, 3033, 3035, 3036, 3059, 3062, 3093, 3094, 3108, 3112, 3116, 3204, 3222, 3255
Zero-point energy: 153.7 kcal/mol
Entropy at 298.15 K (vibrations below 60 cm^-1 counted as 60): 455.1 J/(mol K)
Rotational constants (GHz): 2.414, 0.371, 0.362

## CN(C)[C@H]1CC[C@H](Br)C1, C7H14BrN

23
CN(C)[C@H]1CC[C@H](Br)C1
C 1.03 -0.12 -2.19
N -0.16 0.02 -1.38
C -1.17 -0.90 -1.88
C 0.14 -0.26 0.02
C 1.11 0.79 0.63
C 0.46 1.28 1.93
C -0.58 0.22 2.27
Br 0.28 -1.31 3.17
C -1.10 -0.20 0.91
H 0.80 0.12 -3.23
H 1.81 0.55 -1.85
H 1.43 -1.15 -2.16
H -0.87 -1.95 -1.77
H -1.34 -0.70 -2.94
H -2.11 -0.76 -1.35
H 0.59 -1.26 0.11
H 1.25 1.62 -0.07
H 2.09 0.35 0.82
H -0.08 2.21 1.76
H 1.17 1.45 2.74
H -1.34 0.54 2.97
H -1.66 -1.13 0.95
H -1.76 0.59 0.55

Harmonic vibrations (cm^-1): 48, 82, 134, 190, 254, 262, 291, 305, 348, 398, 458, 495, 547, 613, 714, 798, 850, 926, 929, 958, 980, 1015, 1066, 1083, 1093, 1096, 1128, 1165, 1178, 1211, 1235, 1252, 1259, 1292, 1308, 1318, 1333, 1343, 1370, 1397, 1442, 1470, 1480, 1485, 1498, 1502, 1504, 1512, 1520, 2934, 2937, 2943, 3028, 3043, 3072, 3086, 3088, 3117, 3123, 3130, 3135, 3137, 3139
Zero-point energy: 128.7 kcal/mol
Entropy at 298.15 K (vibrations below 60 cm^-1 counted as 60): 411.7 J/(mol K)
Rotational constants (GHz): 2.291, 0.572, 0.539

## CN(C)[C@H]1CC[C@H](C=O)C1, C8H15NO

25
CN(C)[C@H]1CC[C@H](C=O)C1
C 2.35 0.86 -0.94
N 1.08 0.25 -1.28
C 1.33 -1.03 -1.94
C 0.26 0.06 -0.09
C -0.07 1.37 0.63
C -1.29 1.04 1.51
C -1.92 -0.21 0.89
C -1.85 -1.43 1.79
O -1.36 -1.46 2.89
C -1.12 -0.50 -0.40
H 2.96 0.96 -1.84
H 2.92 0.27 -0.21
H 2.20 1.86 -0.53
H 0.40 -1.47 -2.28
H 1.84 -1.75 -1.28
H 1.96 -0.86 -2.81
H 0.77 -0.61 0.63
H -0.33 2.11 -0.14
H 0.76 1.77 1.21
H -0.98 0.82 2.53
H -1.99 1.87 1.55
H -2.98 -0.09 0.65
H -2.28 -2.34 1.34
H -1.13 -1.56 -0.66
H -1.54 0.06 -1.24

Harmonic vibrations (cm^-1): 30, 59, 96, 123, 194, 252, 265, 293, 318, 347, 410, 454, 496, 551, 641, 655, 799, 842, 873, 919, 933, 977, 991, 1016, 1026, 1066, 1088, 1105, 1133, 1138, 1173, 1183, 1218, 1238, 1258, 1275, 1304, 1310, 1321, 1336, 1362, 1376, 1398, 1420, 1442, 1473, 1493, 1499, 1501, 1502, 1511, 1519, 1520, 1780, 2890, 2907, 2936, 2942, 3042, 3046, 3053, 3076, 3088, 3090, 3098, 3110, 3126, 3136, 3140
Zero-point energy: 140.4 kcal/mol
Entropy at 298.15 K (vibrations below 60 cm^-1 counted as 60): 423.5 J/(mol K)
Rotational constants (GHz): 2.419, 0.807, 0.727

## CN(C)[C@H]1CC[C@@H](C=O)C1, C8H15NO

25
CN(C)[C@H]1CC[C@@H](C=O)C1
C 0.77 -1.74 1.87
N 1.04 -0.52 1.12
C 2.45 -0.46 0.78
C 0.22 -0.46 -0.08
C -1.28 -0.53 0.17
C -1.88 0.00 -1.12
C -0.99 1.19 -1.46
C -1.51 2.49 -0.89
O -2.57 2.63 -0.34
C 0.40 0.88 -0.84
H 1.42 -1.77 2.74
H -0.26 -1.75 2.21
H 0.96 -2.64 1.27
H 2.68 0.47 0.28
H 2.75 -1.30 0.12
H 3.04 -0.51 1.69
H 0.49 -1.29 -0.76
H -1.63 -1.54 0.41
H -1.53 0.13 1.00
H -2.92 0.29 -1.03
H -1.80 -0.76 -1.91
H -0.89 1.36 -2.54
H -0.82 3.35 -1.00
H 1.18 0.83 -1.59
H 0.68 1.64 -0.11

Harmonic vibrations (cm^-1): 28, 80, 105, 155, 210, 254, 270, 305, 332, 339, 392, 458, 500, 536, 615, 682, 799, 827, 888, 910, 932, 967, 999, 1024, 1036, 1067, 1091, 1107, 1118, 1136, 1171, 1184, 1219, 1235, 1257, 1286, 1304, 1312, 1317, 1348, 1356, 1370, 1396, 1420, 1441, 1472, 1490, 1494, 1501, 1502, 1508, 1514, 1519, 1779, 2884, 2909, 2931, 2937, 3035, 3043, 3046, 3060, 3085, 3089, 3110, 3114, 3127, 3133, 3140
Zero-point energy: 140.4 kcal/mol
Entropy at 298.15 K (vibrations below 60 cm^-1 counted as 60): 417.6 J/(mol K)
Rotational constants (GHz): 2.629, 0.774, 0.711